## Calculated tautomers (isolated molecules, 298.15 K, from a machine-learned potential, ±0.02 eV)

{"tautomer_a": "CC(=O)OC1CCCCC1C(N)=O", "tautomer_b": "CC(=O)OC1CCCCC1=C(N)O", "delta_h_a_to_b_ev": 0.904, "delta_g_a_to_b_ev": 0.907}
{"tautomer_a": "CC(=O)OC1CCCCC1C(N)=O", "tautomer_b": "C=C(O)OC1CCCCC1C(N)=O", "delta_h_a_to_b_ev": 1.202, "delta_g_a_to_b_ev": 1.232}
{"tautomer_a": "CC(=O)OC1CCCCC1C(N)=O", "tautomer_b": "CC(=O)OC1CCCCC1C(=N)O", "delta_h_a_to_b_ev": 0.536, "delta_g_a_to_b_ev": 0.534}
{"tautomer_a": "CC(=O)OC1CCCCC1C(N)=O", "tautomer_b": "C=C(O)OC1CCCCC1=C(N)O", "delta_h_a_to_b_ev": 2.197, "delta_g_a_to_b_ev": 2.216}
{"tautomer_a": "CC(=O)OC1CCCCC1C1CC1", "tautomer_b": "C=C(O)OC1CCCCC1C1CC1", "delta_h_a_to_b_ev": 1.184, "delta_g_a_to_b_ev": 1.221}